Computed conformers (isolated molecules, atoms numbered as in the SMILES, hydrogens last, ±0.1 kcal/mol):

C=C[C@H]1CCC[C@@H](C(C)C)O1

conformer	shape	energy above the lowest (kcal/mol)
1	C1-C2-C3-C4 -120°; C6-C7-C8-C9 -58°; C2 on C3 equatorial; C8 on C7 equatorial	0.00
2	C1-C2-C3-C4 -119°; C6-C7-C8-C9 -172°; C2 on C3 equatorial; C8 on C7 equatorial	0.22
3	C1-C2-C3-C4 112°; C6-C7-C8-C9 -58°; C2 on C3 equatorial; C8 on C7 equatorial	0.37
4	C1-C2-C3-C4 11°; C6-C7-C8-C9 63°; C2 on C3 equatorial; C8 on C7 equatorial	1.02
5	C1-C2-C3-C4 10°; C6-C7-C8-C9 60°; C2 on C3 equatorial; C8 on C7 equatorial	1.22

N#CC[C@H]1CCN1

conformer	shape	energy above the lowest (kcal/mol)
1	C2-C3-C4-C5 71°	0.00
2	C2-C3-C4-C5 -45°	0.67
3	C2-C3-C4-C5 -49°	1.28
4	C2-C3-C4-C5 -163°	1.61
5	C2-C3-C4-C5 73°	1.73

C[S@](=O)[C@](N)(O)CCC(=O)O

conformer	shape	energy above the lowest (kcal/mol)
1	C1-S2-C4-N5 -176°; S2-C4-N5-H15 69°; S2-C4-O6-H17 38°; S2-C4-C7-C8 -170°; C4-C7-C8-C9 83°; hydrogen bond O6-H···O3 1.99 Å	0.00
2	C1-S2-C4-N5 -177°; S2-C4-N5-H15 -51°; S2-C4-O6-H17 45°; S2-C4-C7-C8 -173°; C4-C7-C8-C9 77°; hydrogen bond O6-H···O3 2.15 Å	2.05
3	C1-S2-C4-N5 -176°; S2-C4-N5-H15 -52°; S2-C4-O6-H17 43°; S2-C4-C7-C8 -173°; C4-C7-C8-C9 -177°; hydrogen bond O6-H···O3 2.11 Å	2.62
4	C1-S2-C4-N5 -72°; S2-C4-N5-H15 -67°; S2-C4-O6-H17 -43°; S2-C4-C7-C8 70°; C4-C7-C8-C9 -90°; hydrogen bond O6-H···O3 2.25 Å	3.06
5	C1-S2-C4-N5 71°; S2-C4-N5-H15 41°; S2-C4-O6-H17 -58°; S2-C4-C7-C8 90°; C4-C7-C8-C9 -53°; hydrogen bond N5-H···O3 2.27 Å; hydrogen bond O6-H···O10 1.90 Å	3.52